A distorted molecule, calculated positions (Å) and forces (eV/Å, ±0.009). Atoms in the order of the SMILES, hydrogens last

C(=Cc1ccccc1)=Cc1ccncc1:

Energy above the relaxed shape: 3.332 eV

atom,x (Å),y (Å),z (Å),Fx (eV/Å),Fy (eV/Å),Fz (eV/Å)
C1,-0.916,0.268,1.055,2.881,-0.555,3.048
C2,-1.778,0.182,0.115,0.236,1.894,-3.008
C3,-1.573,0.890,-1.248,-0.394,-1.648,1.676
C4,-0.339,1.478,-1.488,-6.852,0.353,-7.479
C5,-0.343,2.073,-2.897,5.977,0.467,5.902
C6,-1.285,2.009,-3.768,-3.761,-2.665,0.182
C7,-2.449,1.213,-3.454,0.717,2.474,-1.618
C8,-2.676,0.756,-2.241,3.232,-0.262,3.291
C9,0.007,0.248,2.034,0.037,-0.155,-1.168
C10,1.143,-0.748,2.218,-8.597,-1.949,-10.661
C11,1.912,-0.736,3.165,7.442,1.866,11.084
C12,2.915,-1.719,3.454,-1.231,-1.069,-3.605
N13,3.026,-2.720,2.532,1.440,0.984,3.342
C14,2.178,-2.798,1.518,-0.033,-1.413,-1.280
C15,1.180,-1.896,1.252,3.554,1.894,5.297
H16,-2.682,-0.297,0.280,-1.657,-0.951,0.223
H17,0.432,1.573,-0.902,3.854,0.350,3.232
H18,0.612,2.623,-3.060,-0.905,-0.290,-0.392
H19,-1.196,2.444,-4.678,0.155,1.216,-2.585
H20,-3.246,1.272,-4.124,-1.059,-0.415,-1.280
H21,-3.535,0.225,-1.948,-0.926,-0.407,0.249
H22,0.027,1.066,2.735,-0.157,0.212,0.239
H23,1.861,0.105,3.945,-0.077,-1.103,-1.205
H24,3.615,-1.687,4.277,-0.140,0.035,-0.034
H25,2.410,-3.734,0.932,-0.805,1.308,0.153
H26,0.620,-1.976,0.450,-2.930,-0.171,-3.600

Bond to hydrogen, length, relaxed length, force on H away from its neighbour:
C2–H16 1.036 1.085 1.921
C4–H17 0.973 1.083 5.034
C5–H18 1.114 1.081 -0.862
C6–H19 1.013 1.081 2.859
C7–H20 1.043 1.080 1.608
C8–H21 1.052 1.082 1.031
C9–H22 1.077 1.085 0.314
C11–H23 1.148 1.082 -1.623
C12–H24 1.081 1.083 -0.116
C14–H25 1.128 1.083 -1.330
C15–H26 0.981 1.081 4.628